**Bond dissociation enthalpy by substituent, computed (gas phase, 298.15 K, ±0.6 kcal/mol)**

substituent: molecule; product; bond dissociation enthalpy (kcal/mol)
- carboxy: O=C(O)N1CCN(C(F)(F)F)CC1; O=C(O)N1C[CH]N(C(F)(F)F)CC1 + [H]; 96.7
- amino: NN1CCN(C(F)(F)F)CC1; NN1C[CH]N(C(F)(F)F)CC1 + [H]; 96.5
- vinyl: C=CN1CCN(C(F)(F)F)CC1; C=CN1C[CH]N(C(F)(F)F)CC1 + [H]; 96.3
- methylsulfonyl: CS(=O)(=O)N1CCN(C(F)(F)F)CC1; CS(=O)(=O)N1C[CH]N(C(F)(F)F)CC1 + [H]; 96.9
- methoxycarbonyl: COC(=O)N1CCN(C(F)(F)F)CC1; COC(=O)N1C[CH]N(C(F)(F)F)CC1 + [H]; 96.4
- carbamoyl: NC(=O)N1CCN(C(F)(F)F)CC1; NC(=O)N1C[CH]N(C(F)(F)F)CC1 + [H]; 96.2
- tert-butyl: CC(C)(C)N1CCN(C(F)(F)F)CC1; CC(C)(C)N1C[CH]N(C(F)(F)F)CC1 + [H]; 96.4
- aminomethyl: NCN1CCN(C(F)(F)F)CC1; NCN1C[CH]N(C(F)(F)F)CC1 + [H]; 96.4